# Molecules in contact, calculated (gas phase, best geometry found, against the relaxed molecules far apart, ±0.4 kJ/mol)

pair: interaction energy (kJ/mol) | closest contact
CC(=S)OCF with hydrogen cyanide (C#N): -1 | H···N 2.73 Å
C=CCC(O)O with chloroform (ClC(Cl)Cl): -16 | O···H 2.23 Å
CP(C)CBr with ammonia (N): -16 | H···N 2.52 Å
ammonia (N) with acetone (CC(C)=O): -17 | H···O 2.20 Å
pyridinium (c1cc[nH+]cc1) with methane (C): -17 | H···H 2.09 Å
N#C[C@@H]1CCN1 with ammonia (N): -22 | H···N 2.46 Å
FCCO[SiH3] with phenol (Oc1ccccc1): -31 | F···H 1.93 Å
acetate (CC(=O)[O-]) with toluene (Cc1ccccc1): -48 | O···H 2.19 Å